Computed acidities (gas phase, 298.15 K, ±0.6 kcal/mol):

CC(=O)Oc1cc(-c2ccccc2)nc(Br)n1

{"ion_formed": "[CH2-]C(=O)Oc1cc(-c2ccccc2)nc(Br)n1", "atom": "C", "deprotonation_enthalpy_kcal_per_mol": 346.1}

CC(=O)Oc1cc(C(C)=O)nc(C)n1

{"ion_formed": "[CH2-]C(=O)Oc1cc(C(C)=O)nc(C)n1", "atom": "C", "deprotonation_enthalpy_kcal_per_mol": 351.0}
{"ion_formed": "[CH2-]C(=O)c1cc(OC(C)=O)nc(C)n1", "atom": "C", "deprotonation_enthalpy_kcal_per_mol": 352.6}

CC(=O)Oc1cc(C(C)=O)nc([N+](=O)[O-])n1

{"ion_formed": "[CH2-]C(=O)c1cc(OC(C)=O)nc([N+](=O)[O-])n1", "atom": "C", "deprotonation_enthalpy_kcal_per_mol": 341.8}

CC(=O)Oc1cc(C(F)(F)F)nc(C2CC2)n1

{"ion_formed": "[CH2-]C(=O)Oc1cc(C(F)(F)F)nc(C2CC2)n1", "atom": "C", "deprotonation_enthalpy_kcal_per_mol": 346.8}

CC(=O)Oc1cc(C2CC2)nc([N+](=O)[O-])n1

{"ion_formed": "[CH2-]C(=O)Oc1cc(C2CC2)nc([N+](=O)[O-])n1", "atom": "C", "deprotonation_enthalpy_kcal_per_mol": 343.4}

CC(=O)Oc1cc(CN)nc(N)n1

{"ion_formed": "CC(=O)Oc1cc(CN)nc([NH-])n1", "atom": "N", "deprotonation_enthalpy_kcal_per_mol": 350.0}
{"ion_formed": "[CH2-]C(=O)Oc1cc(CN)nc(N)n1", "atom": "C", "deprotonation_enthalpy_kcal_per_mol": 353.2}

CC(=O)Oc1cc(Cl)nc(C(N)=O)n1

{"ion_formed": "[CH2-]C(=O)Oc1cc(Cl)nc(C(N)=O)n1", "atom": "C", "deprotonation_enthalpy_kcal_per_mol": 343.1}
{"ion_formed": "CC(=O)Oc1cc(Cl)nc(C([NH-])=O)n1", "atom": "N", "deprotonation_enthalpy_kcal_per_mol": 349.8}

CC(=O)Oc1cc(N(C)C)ncn1

{"ion_formed": "[CH2-]C(=O)Oc1cc(N(C)C)ncn1", "atom": "C", "deprotonation_enthalpy_kcal_per_mol": 355.9}